# Enthalpies of isomers (computed, gas phase, 298.15 K, from a machine-learned potential, ±0.3 kcal/mol)

## C8H18FNOSi

isomer,enthalpy above the lowest of these (kcal/mol)
CO/C(C[Si](C)(C)C)=N\CCF,5.0
CO/C(C[Si](C)(C)C)=N/CCF,0.0

## C12H12O2

isomer,enthalpy above the lowest of these (kcal/mol)
O=C/C=C(\Oc1ccccc1)C1CC1,1.6
O=C/C=C(/Oc1ccccc1)C1CC1,0.0

## C11H13ClN4O5

isomer,enthalpy above the lowest of these (kcal/mol)
O=C(O)[C@]1(C(=O)Nc2nc(/C=N\O)no2)CCC[C@H](Cl)C1,0.9
O=C(O)[C@]1(C(=O)Nc2nc(/C=N\O)no2)CCC[C@@H](Cl)C1,0.8
O=C(O)[C@]1(C(=O)Nc2nc(/C=N/O)no2)CCC[C@H](Cl)C1,0.7
O=C(O)[C@]1(C(=O)Nc2nc(/C=N/O)no2)CCC[C@@H](Cl)C1,0.0

## C3H7O4P

isomer,enthalpy above the lowest of these (kcal/mol)
O=P(O)(O)C[C@H]1CO1,28.8
O=P(O)(O)/C=C\CO,18.7
C=CCOP(=O)(O)O,6.1
O=CCCP(=O)(O)O,5.7
CC(=O)CP(=O)(O)O,0.0